A distorted molecule: calculated positions (Å), displacements from the relaxed shape (Å), forces (eV/Å, ±0.009) and work on the way back, half of force times distance (eV); atoms in the order of the SMILES, hydrogens last

Nc1ccc(/C=C\C(=O)CS)cc1:

Positions:
N1 -1.858 -3.275 1.053
C2 -0.953 -2.356 0.723
C3 0.333 -2.611 0.012
C4 1.178 -1.653 -0.235
C5 1.063 -0.403 0.172
C6 2.106 0.627 -0.066
C7 1.880 1.964 -0.315
C8 0.604 2.699 -0.425
O9 0.490 3.788 0.184
C10 -0.391 2.125 -1.282
S11 -2.201 2.559 -0.797
C12 -0.106 0.008 0.840
C13 -1.130 -1.041 1.080
H14 -2.757 -2.914 1.198
H15 -1.816 -4.054 0.381
H16 0.384 -3.760 -0.309
H17 2.146 -1.898 -0.774
H18 3.089 0.274 -0.083
H19 2.726 2.634 -0.402
H20 -0.395 1.085 -1.420
H21 -0.271 2.638 -2.336
H22 -1.796 3.730 -0.305
H23 -0.344 0.999 1.258
H24 -1.991 -0.700 1.743

Displacements:
N1 0.008 0.022 0.052
C2 -0.033 -0.034 0.016
C3 0.080 0.042 -0.009
C4 -0.041 0.039 -0.017
C5 0.017 -0.036 -0.025
C6 0.031 -0.002 0.041
C7 -0.024 0.018 -0.002
C8 -0.012 0.021 -0.038
O9 0.011 0.038 0.019
C10 0.073 -0.006 0.026
S11 -0.062 0.042 -0.040
C12 0.008 0.062 -0.071
C13 -0.045 -0.031 -0.078
H14 0.037 0.033 0.025
H15 0.054 0.033 0.001
H16 -0.020 -0.089 0.009
H17 0.026 0.069 -0.021
H18 -0.004 0.019 0.048
H19 -0.051 0.052 -0.006
H20 -0.006 0.031 -0.005
H21 0.005 0.059 -0.050
H22 0.034 -0.016 0.020
H23 -0.081 0.051 -0.034
H24 -0.016 0.041 0.030

Forces:
N1 0.437 -3.137 -0.981
C2 3.736 2.569 -1.356
C3 -5.758 -5.969 1.167
C4 5.084 -1.860 -2.606
C5 -1.153 6.053 1.825
C6 -2.193 1.400 -0.764
C7 0.840 -1.289 0.294
C8 1.284 1.886 2.814
O9 -0.063 -1.957 -1.463
C10 -3.460 2.214 -3.122
S11 1.539 -0.350 -0.235
C12 -1.912 -2.887 0.524
C13 0.647 3.559 1.294
H14 -1.253 0.263 0.162
H15 -0.528 0.380 0.873
H16 0.579 2.752 0.460
H17 -1.274 0.101 0.585
H18 1.515 -0.326 0.041
H19 0.171 -0.130 0.106
H20 0.401 -1.209 -0.034
H21 -0.019 -1.012 1.879
H22 -0.118 0.206 0.113
H23 0.548 -0.568 -0.417
H24 0.949 -0.690 -1.157

Work:
N1 0.058
C2 0.116
C3 0.361
C4 0.118
C5 0.142
C6 0.051
C7 0.022
C8 0.041
O9 0.051
C10 0.174
S11 0.050
C12 0.116
C13 0.120
H14 0.017
H15 0.008
H16 0.126
H17 0.019
H18 0.005
H19 0.008
H20 0.020
H21 0.077
H22 0.003
H23 0.030
H24 0.039

Sum of the work: 1.772 eV. Energy above the relaxed shape: 1.801 eV